## Bond strengths, calculated (gas phase, 298.15 K, ±0.02 eV)

### N#CC(N)(CBr)OC(F)(F)F

bond: radicals formed | bond dissociation enthalpy (eV)
C-Br: [CH2]C(N)(C#N)OC(F)(F)F + [Br] | 3.056
C-C: N#C[C](N)OC(F)(F)F + [CH2]Br | 3.311
C-O: N#C[C](N)CBr + [O]C(F)(F)F | 3.330
C-N: N#C[C](CBr)OC(F)(F)F + [NH2] | 3.495
C-O: N#CC(N)([O])CBr + F[C](F)F | 4.341
C-H: N#CC(N)([CH]Br)OC(F)(F)F + [H] | 4.390
C-C: [C]#N + N[C](CBr)OC(F)(F)F | 4.439
N-H: N#CC([NH])(CBr)OC(F)(F)F + [H] | 4.668
C-F: N#CC(N)(CBr)O[C](F)F + [F] | 5.495

### N#CC(N)(CC(=O)O)C1CCC1

C-C: N#C[C](N)C1CCC1 + [CH2]C(=O)O | 3.020
C-C: N#C[C](N)CC(=O)O + [CH]1CCC1 | 3.249
C-N: N#C[C](CC(=O)O)C1CCC1 + [NH2] | 3.377
C-C: [CH2]C(N)(C#N)C1CCC1 + O=[C]O | 4.033
C-H: N#CC(N)([CH]C(=O)O)C1CCC1 + [H] | 4.212
C-H: N#CC(N)(CC(=O)O)C1C[CH]C1 + [H] | 4.305
C-H: N#CC(N)(CC(=O)O)C1[CH]CC1 + [H] | 4.309
C-H: N#CC(N)(CC(=O)O)[C]1CCC1 + [H] | 4.312
N-H: N#CC([NH])(CC(=O)O)C1CCC1 + [H] | 4.479
C-C: [C]#N + N[C](CC(=O)O)C1CCC1 | 4.781
C-O: N#CC(N)(C[C]=O)C1CCC1 + [OH] | 4.787
O-H: N#CC(N)(CC([O])=O)C1CCC1 + [H] | 4.802

### N#CC(N)(CC(F)(F)F)B(O)O

C-C: N#C[C](N)B(O)O + [CH2]C(F)(F)F | 2.759
C-N: N#C[C](CC(F)(F)F)B(O)O + [NH2] | 3.103
C-B: N#C[C](N)CC(F)(F)F + O[B]O | 3.668
C-C: [CH2]C(N)(C#N)B(O)O + F[C](F)F | 4.229
C-C: [C]#N + N[C](CC(F)(F)F)B(O)O | 4.258
N-H: N#CC([NH])(CC(F)(F)F)B(O)O + [H] | 4.414
C-H: N#CC(N)([CH]C(F)(F)F)B(O)O + [H] | 4.497
O-H: N#CC(N)(CC(F)(F)F)B([O])O + [H] | 5.153
C-F: N#CC(N)(C[C](F)F)B(O)O + [F] | 5.503
B-O: N#CC(N)([B]O)CC(F)(F)F + [OH] | 6.599

### N#CC(N)(CC(F)(F)F)C(F)F

C-C: N#C[C](N)CC(F)(F)F + F[CH]F | 3.155
C-C: N#C[C](N)C(F)F + [CH2]C(F)(F)F | 3.196
C-N: N#C[C](CC(F)(F)F)C(F)F + [NH2] | 3.428
C-C: [CH2]C(N)(C#N)C(F)F + F[C](F)F | 4.239
C-C: [C]#N + N[C](CC(F)(F)F)C(F)F | 4.483
C-H: N#CC(N)(CC(F)(F)F)[C](F)F + [H] | 4.493
C-H: N#CC(N)([CH]C(F)(F)F)C(F)F + [H] | 4.502
N-H: N#CC([NH])(CC(F)(F)F)C(F)F + [H] | 4.590
C-F: N#CC(N)([CH]F)CC(F)(F)F + [F] | 5.262
C-F: N#CC(N)(C[C](F)F)C(F)F + [F] | 5.442